Heats of reaction (calculated, gas phase, 298.15 K, ±0.5 to 1.3 kcal/mol):

reaction: reaction enthalpy (kcal/mol)
- COC(C)([SiH3])OC + C = CC + COC([SiH3])OC: 6.5
- COC(C)([SiH3])OC + ClCl = COC([SiH3])(CCl)OC + Cl: -26.4
- COC(C)([SiH3])OC + ClCl = COC(C)([SiH3])OCCl + Cl: -31.3
- C#CCC(=O)NCBr + [H][H] = C=CCC(=O)NCBr: -38.2
- C#CCC(=O)NCBr + C = C#CCC + O=CNCBr: 10.0
- C#CCC(=O)NCBr + Cl = C#CCC(=O)NCCl + Br: 2.1
- C#CCC(=O)NCBr + O = C#CCC(=O)O + NCBr: 4.7
- C=CC=CCC=O + C#N = C=CC=CCC(O)C#N: -13.5
- C=CC=CCC=O + C = C=CC=CCC + C=O: 9.8
- C=CC=CCC=O + NO = C=CC=CCC=NO + O: -12.9
- C=CC=CCC=O + [H][H] = CCC=CCC=O: -26.4
- CCc1c(CCn2cncc2C)ncc(NCc2cn[nH]c2)c1N + ClCl = CCc1c(CCn2cncc2C)nc(Cl)c(NCc2cn[nH]c2)c1N + Cl: -28.3
- CCc1c(CCn2cncc2C)ncc(NCc2cn[nH]c2)c1N + O[N+](=O)[O-] = CCc1c(CCn2cncc2C)ncc(NCc2c[nH]nc2[N+](=O)[O-])c1N + O: -21.0
- CCc1c(CCn2cncc2C)ncc(NCc2cn[nH]c2)c1N + O[N+](=O)[O-] = CCc1c(CCn2cncc2C)ncc(NCc2cn[nH]c2[N+](=O)[O-])c1N + O: -22.7
- CCc1c(CCn2cncc2C)ncc(NCc2cn[nH]c2)c1N + C = CCc1ncc(NCc2cn[nH]c2)c(N)c1CC + Cc1cncn1C: 12.3
- CS(=O)(=O)c1cncc(N)c1 + O[N+](=O)[O-] = CS(=O)(=O)c1cncc(N)c1[N+](=O)[O-] + O: -22.8
- CS(=O)(=O)c1cncc(N)c1 + ClCl = Nc1cncc(S(=O)(=O)CCl)c1 + Cl: -23.1
- CS(=O)(=O)c1cncc(N)c1 + ClCl = CS(=O)(=O)c1cnc(Cl)c(N)c1 + Cl: -31.9
- CS(=O)(=O)c1cncc(N)c1 + O[N+](=O)[O-] = CS(=O)(=O)c1cnc([N+](=O)[O-])c(N)c1 + O: -28.7
- CC(=O)Oc1ccc2nc(C(N)=O)[nH]c2c1 + C = CC(=O)Oc1ccc2nc(C)[nH]c2c1 + NC=O: 11.0
- CC(=O)Oc1ccc2nc(C(N)=O)[nH]c2c1 + O[N+](=O)[O-] = CC(=O)Oc1cc2[nH]c(C(N)=O)nc2cc1[N+](=O)[O-] + O: -26.3
- CC(=O)Oc1ccc2nc(C(N)=O)[nH]c2c1 + O[N+](=O)[O-] = CC(=O)Oc1cc([N+](=O)[O-])c2nc(C(N)=O)[nH]c2c1 + O: -25.2
- CC(=O)Oc1ccc2nc(C(N)=O)[nH]c2c1 + O = CC(=O)Oc1ccc2nc(C(=O)O)[nH]c2c1 + N: 5.1